# Electron affinities of radicals (computed, gas phase, 298.15 K, machine-learned potential, ±0.02 eV)

| radical | anion | electron affinity (eV) |
| --- | --- | --- |
| CC(=O)C(C)C[CH]C#N | CC(=O)C(C)C[CH-]C#N | 1.646 |
| [CH2]C(=O)NC(C)CCF | [CH2-]C(=O)NC(C)CCF | 1.672 |
| C[C](CCF)C(C)=O | CC(=O)[C-](C)CCF | 1.689 |
| CC(=O)[CH]CC(C)C | CC(=O)[CH-]CC(C)C | 1.732 |
| [CH2]C(=O)CCC(C)C | [CH2-]C(=O)CCC(C)C | 1.850 |
| C[C](CCC#N)C(C)=O | CC(=O)[C-](C)CCC#N | 1.938 |
| C[C](CCCO)C(C)=O | CC(=O)[C-](C)CCCO | 1.980 |
| CC(=O)[CH]CC(C)S | CC(=O)[CH-]CC(C)S | 1.999 |
| [CH2]C(=O)CCC(C)S | [CH2-]C(=O)CCC(C)S | 2.004 |
| [CH2]C(=O)C(C)CCF | [CH2-]C(=O)C(C)CCF | 2.099 |
| CC(=O)[CH]CC(C)CO | CC(=O)[CH-]CC(C)CO | 2.247 |
| CC(=O)CCC(C)C[O] | CC(=O)CCC(C)C[O-] | 2.252 |
| CC(=O)C(C)CCC[O] | CC(=O)C(C)CCC[O-] | 2.264 |
| [CH2]C(=O)C(C)CCC#N | [CH2-]C(=O)C(C)CCC#N | 2.264 |
| [CH2]C(=O)CCC(C)CO | [CH2-]C(=O)CCC(C)CO | 2.357 |
| [CH2]C(=O)C(C)CCCO | [CH2-]C(=O)C(C)CCCO | 2.385 |
| CC(=O)CCC(C)[S] | CC(=O)CCC(C)[S-] | 2.401 |
| CC(=O)[N]C(C)CCF | CC(=O)[N-]C(C)CCF | 2.865 |